Reaction enthalpies from bond strengths (calculated, gas phase, 298.15 K, bond dissociation enthalpies in kJ/mol, from a machine-learned potential, ±2 kJ/mol)

OCCC(Br)CC1CC1 + [H][H] → BrCCC1CC1 + CCO: ΔH -26.5 kJ/mol
  broken: C-C in OCCC(Br)CC1CC1 378.4, H-H in [H][H] 435.4
  formed: C-H in BrCCC1CC1 414.0, C-H in CCO 426.3